# Reaction thermochemistry, calculated (gas phase, 298.15 K, ±0.04 eV)

reaction: type | ΔH (eV) | ΔG (eV)
CN(C)c1ccc([N+](=O)[O-])s1 + ClCl → CN(CCl)c1ccc([N+](=O)[O-])s1 + Cl: chlorination of a saturated carbon | -1.341 | -1.306
COC(=O)c1ccc(-c2ccccc2)s1 + O[N+](=O)[O-] → COC(=O)c1ccc(-c2ccccc2[N+](=O)[O-])s1 + O: nitration of the aromatic ring with nitric acid | -1.069 | -1.002